Calculated torsional energies of CO[SiH2]S (gas phase, the rest relaxed at each angle, atoms numbered as in the SMILES, hydrogens last, ±0.4 kJ/mol)

C1-O2-Si3-S4 angle (degrees): energy (kJ/mol)
-150: 9
-120: 11
-90: 4
-60: 0
-30: 4
0: 9
30: 4
60: 0
90: 4
120: 11
150: 9
180: 8